# Geometry of N#Cc1cc2cccc(C3CC3)c2[nH]1, C12H10N2, computed (gas phase, Å, at the energy minimum)

24
N#Cc1cc2cccc(C3CC3)c2[nH]1
N -0.4838 0.1266 -5.0870
C -0.6429 -0.1005 -3.9616
C -0.8198 -0.3661 -2.5786
C -1.6191 -1.3001 -1.9684
C -1.4142 -1.1558 -0.5631
C -1.9251 -1.8123 0.5686
C -1.4821 -1.4146 1.8127
C -0.5430 -0.3726 1.9580
C -0.0208 0.3035 0.8700
C 0.9512 1.4218 0.9834
C 2.1126 1.3211 1.9257
C 2.3509 1.2432 0.4434
C -0.4790 -0.1151 -0.3868
N -0.1340 0.3574 -1.6247
H -2.2661 -1.9924 -2.4773
H -2.6454 -2.6112 0.4640
H -1.8582 -1.9071 2.6978
H -0.2184 -0.0876 2.9499
H 0.5278 2.4113 0.8596
H 2.4255 2.2154 2.4411
H 2.2121 0.4059 2.4895
H 2.5988 0.2750 0.0334
H 2.8244 2.0854 -0.0383
H 0.5487 1.0688 -1.8113

Rotational constants (GHz): 1.094, 0.545, 0.373